Conformers (calculated, isolated molecules, atoms numbered as in the SMILES, hydrogens last, ±0.4 kJ/mol)

O=Cc1ccc(C2CC2)nn1

| conformer | shape | ΔE (kJ/mol) |
| --- | --- | --- |
| 1 | O1-C2-C3-C4 0°; C5-C6-C7-C8 146° | 0.00 |
| 2 | O1-C2-C3-C4 0°; C5-C6-C7-C8 -36° | 5.48 |

C(=N/c1[nH]nc2ccncc12)/c1cc(CC2CCCCC2)nnn1

| conformer | shape | ΔE (kJ/mol) |
| --- | --- | --- |
| 1 | C1-N2-C3-N4 -3°; N2-C1-C12-C13 -176°; C13-C14-C15-C16 72°; C14-C15-C16-C17 -174°; C15 on C16 equatorial; hydrogen bond N4-H···N24 1.86 Å | 0.00 |
| 2 | C1-N2-C3-N4 -145°; N2-C1-C12-C13 38°; C13-C14-C15-C16 -89°; C14-C15-C16-C17 67°; C15 on C16 equatorial | 1.61 |
| 3 | C1-N2-C3-N4 147°; N2-C1-C12-C13 -34°; C13-C14-C15-C16 -111°; C14-C15-C16-C17 63°; C15 on C16 equatorial | 9.88 |
| 4 | C1-N2-C3-N4 -147°; N2-C1-C12-C13 31°; C13-C14-C15-C16 69°; C14-C15-C16-C17 -175°; C15 on C16 equatorial | 10.69 |
| 5 | C1-N2-C3-N4 72°; N2-C1-C12-C13 41°; C13-C14-C15-C16 -91°; C14-C15-C16-C17 -176°; C15 on C16 equatorial | 11.92 |